Conformers (calculated, gas phase, atoms numbered as in the SMILES, hydrogens last, machine-learned potential, ±0.4 kJ/mol)

CS(=O)(=O)CO[C@@H]1C[C@@H]1[C@@H](N)O

conformer: shape | energy above the lowest (kJ/mol)
1: C1-S2-C5-O6 59°; S2-C5-O6-C7 86°; C5-O6-C7-C8 154°; C8-C9-C10-N11 90°; C9-C10-N11-H23 -45° | 0.00
2: C1-S2-C5-O6 -60°; S2-C5-O6-C7 -85°; C5-O6-C7-C8 -78°; C8-C9-C10-N11 100°; C9-C10-N11-H23 -180° | 1.10
3: C1-S2-C5-O6 75°; S2-C5-O6-C7 -82°; C5-O6-C7-C8 -169°; C8-C9-C10-N11 78°; C9-C10-N11-H23 61°; hydrogen bond O12-H···O3 1.91 Å | 2.10
4: C1-S2-C5-O6 57°; S2-C5-O6-C7 118°; C5-O6-C7-C8 -66°; C8-C9-C10-N11 102°; C9-C10-N11-H23 -177°; hydrogen bond O12-H···O6 2.24 Å | 3.36
5: C1-S2-C5-O6 -51°; S2-C5-O6-C7 -147°; C5-O6-C7-C8 159°; C8-C9-C10-N11 92°; C9-C10-N11-H23 -61°; hydrogen bond O12-H···O3 1.97 Å | 7.04

CS(=O)(=O)CO[C@@H]1C[C@H]1[C@@H](N)O

1: C1-S2-C5-O6 -52°; S2-C5-O6-C7 -70°; C5-O6-C7-C8 -173°; C8-C9-C10-N11 47°; C9-C10-N11-H23 73°; hydrogen bond O12-H···O4 1.98 Å | 0.00
2: C1-S2-C5-O6 51°; S2-C5-O6-C7 71°; C5-O6-C7-C8 134°; C8-C9-C10-N11 24°; C9-C10-N11-H23 169°; hydrogen bond O12-H···O3 2.04 Å | 3.06
3: C1-S2-C5-O6 -59°; S2-C5-O6-C7 -88°; C5-O6-C7-C8 -81°; C8-C9-C10-N11 -89°; C9-C10-N11-H23 62° | 10.76
4: C1-S2-C5-O6 -163°; S2-C5-O6-C7 -70°; C5-O6-C7-C8 171°; C8-C9-C10-N11 54°; C9-C10-N11-H23 73°; hydrogen bond O12-H···O4 1.99 Å | 11.43
5: C1-S2-C5-O6 -61°; S2-C5-O6-C7 -87°; C5-O6-C7-C8 -81°; C8-C9-C10-N11 155°; C9-C10-N11-H23 -73° | 13.33

CS(=O)(=O)CO[C@@H]1C[C@H]1[C@H](N)O

1: C1-S2-C5-O6 52°; S2-C5-O6-C7 74°; C5-O6-C7-C8 133°; C8-C9-C10-N11 144°; C9-C10-N11-H23 -41°; hydrogen bond N11-H···O4 2.23 Å | 0.00
2: C1-S2-C5-O6 -50°; S2-C5-O6-C7 -70°; C5-O6-C7-C8 -168°; C8-C9-C10-N11 -78°; C9-C10-N11-H23 -179°; hydrogen bond O12-H···O3 1.94 Å | 0.31
3: C1-S2-C5-O6 58°; S2-C5-O6-C7 85°; C5-O6-C7-C8 150°; C8-C9-C10-N11 163°; C9-C10-N11-H23 50° | 8.75
4: C1-S2-C5-O6 -49°; S2-C5-O6-C7 -67°; C5-O6-C7-C8 -168°; C8-C9-C10-N11 -85°; C9-C10-N11-H23 62°; hydrogen bond O12-H···O3 1.94 Å | 10.63

CN(C)c1cc(CO)[nH]n1

1: C1-N2-C4-C5 32°; C5-C6-C7-O8 139°; C6-C7-O8-H20 -60° | 0.00
2: C1-N2-C4-C5 -167°; C5-C6-C7-O8 157°; C6-C7-O8-H20 167° | 3.04
3: C1-N2-C4-C5 -166°; C5-C6-C7-O8 -162°; C6-C7-O8-H20 -169° | 3.40
4: C1-N2-C4-C5 30°; C5-C6-C7-O8 -176°; C6-C7-O8-H20 -178° | 3.48
5: C1-N2-C4-C5 29°; C5-C6-C7-O8 44°; C6-C7-O8-H20 47° | 5.54